Tautomers, calculated (isolated molecules, 298.15 K, machine-learned potential, ±0.6 kcal/mol):

tautomer A: tautomer B, ΔH (A to B) (kcal/mol), ΔG (A to B) (kcal/mol), B at equilibrium (%)
C#CC1C=C(O)N(OC(=C)O)CC1: C#CC1CCN(OC(C)=O)C(=O)C1, -44.0, -44.3, >99
C#CC1CCN(OC(=C)O)C(=O)C1: C#CC1CCN(OC(C)=O)C(=O)C1, -22.8, -23.5, >99
C#CC1C=C(O)N(OC(C)=O)CC1: C#CC1CCN(OC(C)=O)C(=O)C1, -17.5, -17.5, >99
C#CC1C=C(O)N(S)CC1: C#CC1CCN(S)C(=O)C1, -18.4, -18.8, >99
C#CC1C=C(O)N(SC)CC1: C#CC1CCN(SC)C(=O)C1, -18.7, -18.9, >99
C#CN1CCC(=C(O)O)C=C1O: C#CN1CCC(C(=O)O)CC1=O, -38.1, -37.8, >99
C#CN1CCC(C(=O)O)C=C1O: C#CN1CCC(C(=O)O)CC1=O, -17.2, -17.3, >99
C#CN1CCC(=C(O)O)CC1=O: C#CN1CCC(C(=O)O)CC1=O, -24.4, -23.8, >99
C#CN1CCC(=C(O)OC)CC1=O: C#CN1CCC(C(=O)OC)CC1=O, -26.8, -26.3, >99
C#CN1CCC(=C(O)OC)C=C1O: C#CN1CCC(C(=O)OC)CC1=O, -41.0, -40.4, >99
C#CN1CCC(C(=O)OC)C=C1O: C#CN1CCC(C(=O)OC)CC1=O, -17.4, -17.5, >99
C#CN1CCC(C(C)(C)C)C=C1O: C#CN1CCC(C(C)(C)C)CC1=O, -18.7, -18.6, >99